Calculated electron affinities of radicals (gas phase, 298.15 K, ±1.8 kJ/mol):

radical            anion               electron affinity (kJ/mol)
O=C(O)[CH]B[SiH3]  O=C(O)[CH-]B[SiH3]  344
O=C[CH]BC(=O)O     O=C[CH-]BC(=O)O     353